Enthalpies of homolysis, calculated (isolated molecules, 298.15 K, ±0.5 kcal/mol)

Cn1cncc1[N+](=O)[O-]:

| bond | radicals formed | enthalpy of homolysis (kcal/mol) |
| --- | --- | --- |
| C-N | Cn1[c]cnc1 + O=[N+][O-] | 77.7 |
| C-N | [CH3] + O=[N+]([O-])C1=CN=C[N]1 | 84.5 |
| C-H | [CH2]n1cncc1[N+](=O)[O-] + [H] | 96.3 |
| C-H | Cn1[c]ncc1[N+](=O)[O-] + [H] | 117.5 |
| C-H | Cn1cn[c]c1[N+](=O)[O-] + [H] | 118.5 |

CP(C)c1nc2c([nH]1)NC(C(=O)Cn1cccc1Br)C2:

| bond | radicals formed | enthalpy of homolysis (kcal/mol) |
| --- | --- | --- |
| C-P | [CH3] + C[P]c1nc2c([nH]1)NC(C(=O)Cn1cccc1Br)C2 | 68.7 |
| C-N | [CH2]C(=O)C1Cc2nc(P(C)C)[nH]c2N1 + BrC1=CC=C[N]1 | 69.3 |
| N-H | CP(C)c1nc2c([nH]1)[N]C(C(=O)Cn1cccc1Br)C2 + [H] | 74.0 |
| C-H | CP(C)c1nc2c([nH]1)N[C](C(=O)Cn1cccc1Br)C2 + [H] | 75.1 |
| N-H | CP(C)C1=NC2=C([N]1)NC(C(=O)Cn1cccc1Br)C2 + [H] | 77.7 |
| C-C | CP(C)c1nc2c([nH]1)NC([C]=O)C2 + [CH2]n1cccc1Br | 78.0 |
| C-C | CP(C)c1nc2c([nH]1)N[CH]C2 + O=[C]Cn1cccc1Br | 80.3 |
| C-H | CP(C)c1nc2c([nH]1)NC(C(=O)Cn1cccc1Br)[CH]2 + [H] | 85.1 |
| C-Br | CP(C)c1nc2c([nH]1)NC(C(=O)Cn1[c]ccc1)C2 + [Br] | 87.9 |
| C-H | CP(C)c1nc2c([nH]1)NC(C(=O)[CH]n1cccc1Br)C2 + [H] | 92.4 |
| C-P | C[P]C + O=C(Cn1cccc1Br)C1Cc2n[c][nH]c2N1 | 92.6 |
| C-H | [CH2]P(C)c1nc2c([nH]1)NC(C(=O)Cn1cccc1Br)C2 + [H] | 99.1 |
| C-H | CP(C)c1nc2c([nH]1)NC(C(=O)Cn1c[c]cc1Br)C2 + [H] | 119.5 |
| C-H | CP(C)c1nc2c([nH]1)NC(C(=O)Cn1[c]ccc1Br)C2 + [H] | 119.9 |
| C-H | CP(C)c1nc2c([nH]1)NC(C(=O)Cn1cc[c]c1Br)C2 + [H] | 120.5 |

CCc1cc(SC)cc(O)n1:

| bond | radicals formed | enthalpy of homolysis (kcal/mol) |
| --- | --- | --- |
| C-S | CCc1cc([S])cc(O)n1 + [CH3] | 72.0 |
| C-C | [CH3] + [CH2]c1cc(SC)cc(O)n1 | 79.0 |
| C-S | CCc1c[c]cc(O)n1 + C[S] | 87.6 |
| C-H | C[CH]c1cc(SC)cc(O)n1 + [H] | 88.0 |
| C-H | [CH2]Sc1cc(O)nc(CC)c1 + [H] | 95.0 |
| O-H | CCc1cc(SC)cc([O])n1 + [H] | 96.7 |
| C-C | [CH2]C + CSc1c[c]nc(O)c1 | 100.6 |
| C-H | [CH2]Cc1cc(SC)cc(O)n1 + [H] | 102.3 |
| C-H | CCc1[c]c(SC)cc(O)n1 + [H] | 114.4 |
| C-H | CCc1cc(SC)[c]c(O)n1 + [H] | 114.7 |
| C-O | CCc1cc(SC)c[c]n1 + [OH] | 114.7 |

O=C1OCC(CO)C1Cl:

| bond | radicals formed | enthalpy of homolysis (kcal/mol) |
| --- | --- | --- |
| C-Cl | O=C1[CH]C(CO)CO1 + [Cl] | 76.8 |
| C-C | O=C1OC[CH]C1Cl + [CH2]O | 85.7 |
| C-H | O=C1OCC(CO)[C]1Cl + [H] | 91.5 |
| C-O | [CH2]C1COC(=O)C1Cl + [OH] | 94.9 |
| C-H | O=C1OCC([CH]O)C1Cl + [H] | 94.9 |
| C-H | O=C1OC[C](CO)C1Cl + [H] | 97.2 |
| C-H | O=C1O[CH]C(CO)C1Cl + [H] | 98.4 |
| O-H | [O]CC1COC(=O)C1Cl + [H] | 106.0 |

O=C(CC=Cc1cccc(OCn2ccnc2)c1)c1nncs1:

| bond | radicals formed | enthalpy of homolysis (kcal/mol) |
| --- | --- | --- |
| C-O | [O]c1cccc(C=CCC(=O)c2nncs2)c1 + [CH2]n1ccnc1 | 64.7 |
| C-C | O=[C]c1nncs1 + [CH2]C=Cc1cccc(OCn2ccnc2)c1 | 71.4 |
| C-H | O=C([CH]C=Cc1cccc(OCn2ccnc2)c1)c1nncs1 + [H] | 76.6 |
| C-N | [CH2]Oc1cccc(C=CCC(=O)c2nncs2)c1 + C1=CN=C[N]1 | 83.0 |
| C-C | [CH2]C(=O)c1nncs1 + [CH]=Cc1cccc(OCn2ccnc2)c1 | 96.7 |
| C-H | O=C(CC=Cc1cccc(O[CH]n2ccnc2)c1)c1nncs1 + [H] | 98.1 |
| C-C | O=[C]CC=Cc1cccc(OCn2ccnc2)c1 + [c]1nncs1 | 100.5 |
| C-H | O=C(CC=[C]c1cccc(OCn2ccnc2)c1)c1nncs1 + [H] | 103.3 |
| C-O | O=C(CC=Cc1c[c]ccc1)c1nncs1 + [O]Cn1ccnc1 | 104.5 |
| C-H | O=C(C[C]=Cc1cccc(OCn2ccnc2)c1)c1nncs1 + [H] | 108.6 |
| C-H | O=C(CC=Cc1[c]c(OCn2ccnc2)ccc1)c1nncs1 + [H] | 112.3 |
| C-H | O=C(CC=Cc1c[c]cc(OCn2ccnc2)c1)c1nncs1 + [H] | 112.7 |
| C-H | O=C(CC=Cc1[c]ccc(OCn2ccnc2)c1)c1nncs1 + [H] | 113.5 |
| C-H | O=C(CC=Cc1cccc(OCn2ccnc2)c1)c1nn[c]s1 + [H] | 114.5 |
| C-H | O=C(CC=Cc1cc[c]c(OCn2ccnc2)c1)c1nncs1 + [H] | 114.6 |
| C-H | O=C(CC=Cc1cccc(OCn2[c]ncc2)c1)c1nncs1 + [H] | 117.5 |
| C-H | O=C(CC=Cc1cccc(OCn2c[c]nc2)c1)c1nncs1 + [H] | 117.8 |
| C-C | [CH]=CCC(=O)c1nncs1 + [c]1cccc(OCn2ccnc2)c1 | 119.8 |
| C-H | O=C(CC=Cc1cccc(OCn2[c]cnc2)c1)c1nncs1 + [H] | 120.6 |

C#CC1CCC(F)C1:

| bond | radicals formed | enthalpy of homolysis (kcal/mol) |
| --- | --- | --- |
| C-H | C#C[C]1CCC(F)C1 + [H] | 85.0 |
| C-H | C#CC1C[CH]C(F)C1 + [H] | 97.4 |
| C-H | C#CC1[CH]CC(F)C1 + [H] | 97.8 |
| C-H | C#CC1CC[C](F)C1 + [H] | 98.9 |
| C-H | C#CC1[CH]C(F)CC1 + [H] | 99.1 |
| C-F | C#CC1C[CH]CC1 + [F] | 112.4 |
| C-C | [C]#C + FC1C[CH]CC1 | 121.7 |
| C-H | [C]#CC1CCC(F)C1 + [H] | 133.1 |